Calculated positions (bohr) and forces (hartree/bohr, ±0.00018), distorted molecules. Atoms in the order of the SMILES, hydrogens last

**CP(C)/C=C(\CCO)C1CC1**

Energy above the relaxed shape: 0.0141 hartree

C1: at (-4.315, -1.680, 3.542); force (0.0006, 0.0003, 0.0004)
P2: at (-1.951, -3.268, 1.544); force (-0.0002, -0.0001, -0.0001)
C3: at (-0.176, -4.888, 4.053); force (-0.0002, 0.0002, 0.0005)
C4: at (0.247, -0.671, 1.041); force (0.0002, 0.0000, 0.0007)
C5: at (0.682, 0.498, -1.172); force (0.0001, -0.0001, -0.0007)
C6: at (-0.849, -0.011, -3.513); force (0.0002, -0.0002, 0.0002)
C7: at (-2.831, 2.050, -3.911); force (-0.0004, 0.0004, 0.0004)
O8: at (-4.525, 2.230, -1.844); force (0.0003, -0.0001, -0.0003)
C9: at (2.657, 2.478, -1.477); force (0.0007, 0.0017, 0.0002)
C10: at (4.828, 2.768, 0.314); force (-0.0005, 0.0007, -0.0004)
C11: at (5.282, 1.675, -2.270); force (-0.0213, 0.1248, 0.0066)
H12: at (-3.436, -0.511, 4.998); force (-0.0002, -0.0003, -0.0003)
H13: at (-5.542, -0.519, 2.367); force (-0.0001, 0.0002, -0.0001)
H14: at (-5.478, -3.115, 4.454); force (-0.0001, -0.0002, 0.0000)
H15: at (0.354, -3.600, 5.576); force (0.0000, -0.0003, -0.0003)
H16: at (1.526, -5.729, 3.261); force (0.0002, -0.0001, -0.0001)
H17: at (-1.333, -6.402, 4.835); force (0.0001, 0.0002, 0.0000)
H18: at (1.354, -0.087, 2.674); force (-0.0002, -0.0001, -0.0003)
H19: at (0.394, -0.056, -5.161); force (0.0000, 0.0000, -0.0001)
H20: at (-1.808, -1.826, -3.356); force (-0.0001, -0.0001, -0.0001)
H21: at (-3.981, 1.604, -5.556); force (0.0000, 0.0001, 0.0000)
H22: at (-1.915, 3.874, -4.253); force (-0.0001, -0.0003, -0.0001)
H23: at (-3.517, 2.357, -0.337); force (-0.0001, 0.0000, -0.0001)
H24: at (2.001, 4.203, -2.362); force (-0.0001, 0.0001, 0.0003)
H25: at (5.499, 4.657, 0.687); force (-0.0003, 0.0000, 0.0001)
H26: at (4.945, 1.489, 1.899); force (0.0001, 0.0000, -0.0003)
H27: at (5.584, -0.092, -2.365); force (0.0219, -0.1287, -0.0066)
H28: at (6.262, 2.809, -3.650); force (-0.0005, 0.0018, 0.0002)

**NC[C@@H](CF)Cc1ccccc1**

Energy above the relaxed shape: 0.0223 hartree

N1: at (0.900, -4.704, -5.369); force (-0.0111, 0.0021, 0.0114)
C2: at (1.490, -2.092, -4.704); force (0.0182, -0.0256, 0.0524)
C3: at (0.504, -1.470, -1.913); force (-0.0089, -0.0131, -0.0443)
C4: at (1.827, -3.088, -0.021); force (-0.0109, 0.0148, 0.0284)
F5: at (4.325, -2.311, 0.112); force (0.0094, -0.0047, 0.0008)
C6: at (0.707, 1.357, -1.461); force (-0.0126, -0.0046, 0.0304)
C7: at (-0.432, 2.126, 1.138); force (-0.0185, -0.0191, -0.0920)
C8: at (1.075, 2.357, 3.099); force (0.0363, 0.0195, 0.0990)
C9: at (0.035, 3.016, 5.534); force (-0.0311, -0.0138, -0.0667)
C10: at (-2.570, 3.318, 5.703); force (0.0054, -0.0005, 0.0180)
C11: at (-4.131, 2.971, 3.660); force (-0.0048, -0.0024, -0.0426)
C12: at (-3.036, 2.382, 1.295); force (-0.0230, 0.0114, 0.0192)
H13: at (1.908, -5.352, -6.826); force (0.0052, -0.0005, -0.0079)
H14: at (-0.963, -4.926, -5.784); force (0.0055, 0.0017, -0.0001)
H15: at (3.558, -1.909, -4.555); force (-0.0063, -0.0001, -0.0066)
H16: at (0.795, -0.766, -5.980); force (-0.0133, 0.0266, -0.0222)
H17: at (-1.483, -2.080, -1.893); force (0.0000, 0.0041, 0.0022)
H18: at (1.720, -5.076, -0.485); force (0.0033, -0.0024, -0.0030)
H19: at (0.997, -2.745, 1.907); force (0.0073, -0.0060, -0.0170)
H20: at (2.662, 1.862, -1.496); force (0.0141, 0.0053, -0.0004)
H21: at (-0.221, 2.341, -2.974); force (-0.0067, 0.0059, -0.0068)
H22: at (3.123, 2.106, 3.023); force (-0.0074, -0.0006, -0.0062)
H23: at (1.088, 3.173, 7.140); force (0.0321, 0.0052, 0.0369)
H24: at (-3.464, 3.782, 7.473); force (0.0032, 0.0015, 0.0055)
H25: at (-6.173, 3.257, 3.756); force (0.0077, -0.0018, 0.0037)
H26: at (-4.228, 2.278, -0.399); force (0.0068, -0.0028, 0.0080)

**C=CCC(=C=O)Cc1ccc(OC)cc1**

Energy above the relaxed shape: 0.2782 hartree

C1: at (-3.376, -1.174, -5.257); force (0.0180, -0.0609, -0.1440)
C2: at (-4.482, -2.464, -3.639); force (-0.0917, -0.0939, 0.0993)
C3: at (-4.761, -1.648, -0.889); force (-0.0110, -0.0222, -0.0128)
C4: at (-3.490, -3.667, 0.776); force (-0.0480, 0.0207, 0.0184)
C5: at (-5.065, -4.504, 2.563); force (-0.0034, -0.0955, 0.0879)
O6: at (-6.026, -5.882, 4.296); force (0.0383, 0.0827, -0.0945)
C7: at (-0.706, -4.087, 0.728); force (0.0108, 0.0500, -0.0491)
C8: at (0.660, -1.374, 1.225); force (-0.0054, -0.0869, -0.1203)
C9: at (0.437, -0.287, 3.431); force (0.0597, 0.0864, 0.0101)
C10: at (2.131, 1.987, 3.390); force (-0.1494, -0.0635, 0.2355)
C11: at (3.369, 3.290, 1.809); force (-0.0242, -0.1311, -0.1733)
O12: at (4.654, 5.036, 2.366); force (0.1243, 0.2085, 0.0415)
C13: at (6.092, 6.347, 0.375); force (-0.0251, 0.0059, 0.0658)
C14: at (3.648, 2.170, -0.643); force (-0.1941, -0.1565, 0.1266)
C15: at (2.089, -0.452, -0.985); force (0.0295, 0.1176, 0.1208)
H16: at (-3.009, -1.950, -7.222); force (-0.0123, 0.0083, 0.0232)
H17: at (-2.487, 0.382, -5.033); force (0.0549, 0.1093, 0.0273)
H18: at (-5.511, -4.385, -3.961); force (0.0251, 0.0355, -0.0032)
H19: at (-6.846, -1.629, -0.327); force (0.0281, 0.0089, -0.0096)
H20: at (-3.817, 0.168, -0.780); force (-0.0041, 0.0057, 0.0122)
H21: at (-0.058, -5.365, 2.140); force (0.0045, -0.0164, 0.0024)
H22: at (-0.275, -4.586, -1.407); force (-0.0012, -0.0009, 0.0474)
H23: at (-0.696, -0.917, 5.033); force (0.0090, 0.0052, -0.0053)
H24: at (1.786, 2.875, 5.770); force (0.0233, -0.0147, -0.0756)
H25: at (5.161, 6.885, -1.242); force (-0.0368, 0.0022, -0.0342)
H26: at (6.757, 8.025, 1.219); force (0.0069, 0.0165, 0.0146)
H27: at (7.582, 5.237, -0.038); force (0.0515, -0.0388, -0.0175)
H28: at (4.776, 2.551, -1.891); force (0.1197, 0.0507, -0.1368)
H29: at (2.081, -1.410, -2.619); force (0.0029, -0.0327, -0.0568)

**C=C(CC)[C@@H]1CO1**

Energy above the relaxed shape: 0.0182 hartree

C1: at (0.355, 1.030, 2.833); force (-0.0338, -0.0264, -0.0559)
C2: at (0.005, 0.624, 0.234); force (0.0438, 0.0252, 0.0948)
C3: at (-2.041, -0.803, -0.855); force (-0.0307, -0.0005, -0.0424)
C4: at (-3.932, -1.907, 0.944); force (-0.0319, 0.0069, -0.0023)
C5: at (1.978, 1.633, -1.451); force (-0.0198, 0.0090, -0.0257)
C6: at (4.458, 0.479, -1.635); force (0.0196, 0.0365, -0.0764)
O7: at (4.137, 2.903, -0.520); force (-0.0031, -0.0008, 0.0160)
H8: at (-0.968, 0.251, 4.201); force (0.0027, 0.0025, -0.0043)
H9: at (1.909, 2.050, 3.526); force (0.0173, 0.0125, 0.0039)
H10: at (-1.314, -2.347, -2.068); force (0.0002, 0.0080, 0.0031)
H11: at (-3.067, 0.530, -2.199); force (0.0099, -0.0166, 0.0111)
H12: at (-4.916, -0.419, 2.046); force (0.0077, -0.0076, -0.0050)
H13: at (-5.455, -2.917, -0.120); force (0.0149, 0.0057, 0.0091)
H14: at (-3.049, -3.180, 2.248); force (0.0031, -0.0087, 0.0070)
H15: at (1.163, 2.567, -3.134); force (0.0084, -0.0076, 0.0045)
H16: at (5.005, -0.986, -0.483); force (0.0091, -0.0303, 0.0286)
H17: at (5.489, 0.631, -3.557); force (-0.0174, -0.0079, 0.0338)

**CC(=O)CCC(=O)/N=C\C1CC1**

Energy above the relaxed shape: 0.0697 hartree

C1: at (-3.672, -5.747, 0.230); force (-0.0038, 0.0144, 0.0792)
C2: at (-1.972, -3.567, 1.253); force (0.0018, -0.0557, -0.0400)
O3: at (0.102, -3.349, 0.293); force (0.0024, 0.0128, 0.0081)
C4: at (-2.969, -2.031, 3.326); force (-0.0129, 0.0717, -0.0357)
C5: at (-1.443, 0.642, 3.338); force (-0.0323, -0.0543, -0.0226)
C6: at (-1.943, 2.099, 0.949); force (-0.0164, -0.0206, -0.0244)
O7: at (-3.515, 1.389, -0.641); force (0.0305, 0.0236, 0.0261)
N8: at (-0.464, 4.312, 0.832); force (0.0291, -0.0006, -0.0442)
C9: at (1.503, 4.347, -0.694); force (-0.0152, -0.0221, 0.0196)
C10: at (2.645, 2.048, -2.208); force (-0.0908, 0.0485, 0.1265)
C11: at (3.884, 2.807, -4.299); force (0.0341, -0.0439, -0.1793)
C12: at (5.386, 2.043, -2.192); force (0.0663, 0.0028, 0.0338)
H13: at (-2.755, -7.109, -0.865); force (0.0175, -0.0149, -0.0163)
H14: at (-5.188, -4.899, -0.663); force (-0.0297, 0.0182, -0.0290)
H15: at (-4.672, -6.656, 1.908); force (0.0169, 0.0054, -0.0177)
H16: at (-2.766, -3.008, 5.004); force (0.0074, -0.0188, 0.0384)
H17: at (-5.073, -1.773, 2.997); force (0.0259, 0.0018, 0.0046)
H18: at (0.543, 0.228, 3.412); force (0.0087, 0.0022, 0.0073)
H19: at (-2.132, 1.739, 4.822); force (-0.0022, 0.0189, 0.0308)
H20: at (2.631, 6.139, -0.839); force (-0.0127, -0.0164, 0.0028)
H21: at (1.614, 0.383, -1.941); force (-0.0109, -0.0234, -0.0038)
H22: at (3.845, 4.620, -5.114); force (0.0003, 0.0241, 0.0032)
H23: at (3.790, 1.344, -6.031); force (0.0040, 0.0335, 0.0398)
H24: at (6.348, 0.258, -2.064); force (-0.0031, -0.0059, -0.0090)
H25: at (6.551, 3.479, -1.258); force (-0.0147, -0.0015, 0.0020)

**C/C=N/C(=O)COC**

Energy above the relaxed shape: 0.0666 hartree

C1: at (1.266, 6.418, 1.275); force (-0.1009, 0.0576, 0.0235)
C2: at (-0.051, 3.953, 1.014); force (-0.0794, 0.0702, 0.0231)
N3: at (1.055, 2.073, 0.402); force (0.0555, -0.1500, -0.0302)
C4: at (-0.327, -0.639, 0.385); force (-0.0388, 0.0845, 0.0465)
O5: at (-1.729, -1.213, 2.125); force (0.0305, 0.0068, -0.0248)
C6: at (0.005, -2.039, -1.960); force (0.0690, 0.0528, -0.0192)
O7: at (-1.401, -4.048, -2.198); force (-0.0327, -0.0658, -0.0097)
C8: at (-0.630, -6.089, -0.645); force (-0.0291, -0.0176, 0.0537)
H9: at (0.668, 7.374, 3.275); force (0.0249, -0.0252, -0.0467)
H10: at (3.107, 6.198, 0.840); force (0.0652, -0.0028, -0.0012)
H11: at (0.424, 7.839, -0.185); force (0.0122, -0.0248, 0.0239)
H12: at (-2.144, 3.885, 1.290); force (0.0099, 0.0060, 0.0055)
H13: at (2.082, -2.349, -1.969); force (-0.0003, -0.0098, -0.0024)
H14: at (-0.131, -0.757, -3.621); force (-0.0097, -0.0035, 0.0120)
H15: at (-0.979, -5.527, 1.540); force (0.0067, -0.0151, -0.0506)
H16: at (-1.906, -7.832, -1.075); force (0.0273, 0.0349, 0.0046)
H17: at (1.411, -6.528, -0.789); force (-0.0103, 0.0018, -0.0080)

**C=C[C@@H](N/C=C\CN)B(O)O**

Energy above the relaxed shape: 0.0373 hartree

C1: at (3.539, -0.256, 5.949); force (0.0024, 0.0079, -0.0004)
C2: at (2.842, 0.914, 3.826); force (0.0175, 0.0731, -0.0087)
C3: at (1.525, -0.351, 1.661); force (0.0003, 0.0069, -0.0027)
N4: at (-0.473, 1.238, 0.584); force (-0.0008, -0.0013, -0.0001)
C5: at (-2.957, 0.480, 0.879); force (0.0004, 0.0000, -0.0005)
C6: at (-4.729, 0.614, -0.932); force (-0.0008, -0.0003, 0.0004)
C7: at (-4.133, 1.410, -3.587); force (0.0009, 0.0008, -0.0002)
N8: at (-2.247, -0.315, -4.732); force (-0.0004, -0.0008, 0.0007)
B9: at (3.459, -1.305, -0.484); force (0.0006, 0.0004, -0.0008)
O10: at (2.781, -1.505, -2.934); force (0.0005, -0.0003, 0.0009)
O11: at (5.848, -2.006, 0.150); force (-0.0002, -0.0001, 0.0002)
H12: at (3.066, -2.221, 6.278); force (-0.0009, 0.0001, -0.0012)
H13: at (4.570, 0.718, 7.415); force (0.0000, -0.0005, 0.0001)
H14: at (3.438, 3.484, 3.470); force (-0.0199, -0.0873, 0.0118)
H15: at (0.670, -2.100, 2.378); force (0.0003, 0.0008, 0.0014)
H16: at (-0.101, 1.758, -1.208); force (0.0003, 0.0000, 0.0001)
H17: at (-3.422, -0.208, 2.749); force (0.0000, 0.0000, 0.0002)
H18: at (-6.651, 0.115, -0.458); force (0.0005, 0.0001, -0.0001)
H19: at (-5.872, 1.491, -4.692); force (-0.0003, 0.0000, 0.0000)
H20: at (-3.315, 3.308, -3.631); force (-0.0003, -0.0005, 0.0001)
H21: at (-2.982, -2.084, -4.765); force (0.0002, 0.0005, -0.0001)
H22: at (-1.934, 0.178, -6.555); force (0.0000, 0.0001, -0.0005)
H23: at (1.038, -1.072, -3.352); force (-0.0005, 0.0002, -0.0002)
H24: at (6.184, -1.691, 1.905); force (0.0002, 0.0001, -0.0001)